Enthalpies of isomers (computed, gas phase, 298.15 K)

**C6H9NO4 (±0.02 eV)**

isomer	relative enthalpy (eV)
COC(=O)CC(=O)CC(N)=O	0.000
CC(=O)OCC(O)(O)CC#N	0.313
NCC(=O)CCC(=O)C(=O)O	0.471
CC(=O)ON(C(=O)O)C1CC1	2.093
O=C1CC[C@H](O)C[C@H]1[N+](=O)[O-]	3.300
C=C[C@H](OC)O/C=C/[N+](=O)[O-]	5.295

**C8H7BrOS (±0.009 eV)**

isomer	relative enthalpy (eV)
O=C[C@H](/C=C\Br)c1cccs1	0.000
O=C[C@H](/C=C/Br)c1cccs1	0.041

**C9H18N4O4S3Si (±0.013 eV)**

isomer	relative enthalpy (eV)
CC[Si@](C)(COC)[C@@H]1C[C@H](S(=O)(=O)Nc2nnns2)SO1	0.000
CC[Si@](C)(COC)[C@H]1C[C@H](S(=O)(=O)Nc2nnns2)SO1	0.231
CC[Si@](C)(COC)[C@H]1C[C@@H](S(=O)(=O)Nc2nnns2)SO1	0.313
CC[Si@](C)(COC)[C@@H]1C[C@@H](S(=O)(=O)Nc2nnns2)SO1	0.351

**C7H15NO2Si (±0.009 eV)**

isomer	relative enthalpy (eV)
CC(=O)O[C@H]1N[C@H]1[Si](C)(C)C	0.000
CC(=O)O[C@H]1N[C@@H]1[Si](C)(C)C	0.019

**C8H12BBrN6O5S (±0.014 eV)**

isomer	relative enthalpy (eV)
O=C(Nc1nsc(Br)n1)N[C@H]1CCN[C@@H](B(O)O/C=N\O)O1	0.000
O=C(Nc1nsc(Br)n1)N[C@H]1CCN[C@H](B(O)O/C=N\O)O1	0.203
O=C(Nc1nsc(Br)n1)N[C@H]1CCN[C@@H](B(O)O/C=N/O)O1	0.215
O=C(Nc1nsc(Br)n1)N[C@H]1CCN[C@H](B(O)O/C=N/O)O1	0.279

**C8H11FO2 (±0.009 eV)**

isomer	relative enthalpy (eV)
C=C[C@H](CC(C)=O)O/C=C\F	0.000
C=C[C@H](CC(C)=O)O/C=C/F	0.054

**C7H11NO2 (±0.009 eV)**

isomer	relative enthalpy (eV)
COC[C@H](C#N)C[C@H]1CO1	0.000
COC[C@H](C#N)C[C@@H]1CO1	0.010

**C5H12N2O2 (±0.008 eV)**

isomer	relative enthalpy (eV)
ON[C@H]1CCC[C@@H](O)N1	0.000
ON[C@H]1CCC[C@H](O)N1	0.005